**Calculated geometry (isolated molecules, Å, at the energy minimum)**

c1cc(CN[C@]23CCCN[C@H]2CCN3)ccn1, C13H20N4

Rotational constants (GHz): 0.956, 0.284, 0.261

37
c1cc(CN[C@]23CCCN[C@H]2CCN3)ccn1 C13H20N4
C -0.53 -2.03 -2.14
C 0.33 0.41 -0.83
C 1.63 1.61 -2.38
H -0.89 -2.63 -2.98
H 1.86 0.64 2.17
H -0.98 -0.82 0.32
N 0.98 1.00 0.34
H 2.86 -0.15 -2.91
H 1.31 -1.90 -3.02
C -1.59 -1.03 -1.71
C -1.05 -0.18 -0.56
H 3.16 0.50 -1.29
N 0.27 1.49 -1.81
C -2.15 1.35 3.39
H 0.62 1.94 0.45
H 1.71 -1.30 -0.71
H -0.32 -2.72 -1.31
H -2.50 -1.55 -1.39
C -1.08 1.38 2.51
C 1.02 0.26 1.58
H 1.55 1.76 -3.46
H -2.85 2.18 3.43
N 0.65 -1.29 -2.56
H -1.78 -1.51 4.87
H -1.73 0.63 -0.30
H -1.85 -0.41 -2.56
H 1.26 -0.78 1.36
C -1.56 -0.69 4.19
H 2.14 2.47 -1.96
H 0.18 -1.62 3.37
N -2.41 0.34 4.23
H -0.35 1.20 -2.54
C -0.46 -0.75 3.35
C 1.32 -0.60 -1.46
C 2.39 0.31 -2.03
C -0.20 0.30 2.48
H -0.95 2.23 1.86

CSc1ccc2c(Cc3ccccc3)c[nH]c2c1, C16H15NS

Rotational constants (GHz): 1.513, 0.142, 0.136

33
CSc1ccc2c(Cc3ccccc3)c[nH]c2c1 C16H15NS
C 3.00 -1.76 -0.72
C -1.21 3.32 1.02
C 0.03 0.34 0.38
H -3.49 2.35 3.98
C -2.33 4.09 1.31
H 0.39 -2.94 -2.60
H 0.65 0.84 2.35
H 1.29 -5.02 -3.00
C 0.95 -2.35 -1.89
C 2.30 -2.54 -1.67
H -0.57 3.59 0.19
C 0.31 -1.36 -1.14
H 1.13 2.00 1.13
C 2.08 -4.54 -3.58
C -0.89 2.20 1.78
H -2.13 0.52 -0.08
H 2.63 -5.31 -4.12
H -2.55 4.96 0.71
C 2.36 -0.78 0.01
C 0.30 1.35 1.45
S 3.28 -3.75 -2.51
C -1.17 0.07 -0.23
N -1.00 -0.95 -1.15
C -3.15 3.74 2.38
C 0.99 -0.57 -0.19
C -2.85 2.62 3.14
H -4.02 4.34 2.61
H 4.06 -1.93 -0.58
H -1.72 -1.34 -1.72
H 2.91 -0.19 0.73
H 1.66 -3.84 -4.29
H -1.50 0.98 3.44
C -1.73 1.85 2.85

CC(=O)C/C=C(\c1ccncc1)C1CC1, C13H15NO

Rotational constants (GHz): 0.637, 0.532, 0.337

30
CC(=O)C/C=C(\c1ccncc1)C1CC1 C13H15NO
H -0.43 -1.75 -0.96
H 0.21 0.95 -2.29
H -1.64 2.66 0.08
H -0.29 4.23 -1.27
C -0.48 0.87 -0.33
H 1.16 -0.74 1.14
N -1.43 -1.42 3.19
C -0.82 0.07 0.87
H 1.35 2.57 0.77
H 0.18 3.90 1.20
H 0.53 -2.04 3.16
H -0.20 -1.45 -2.67
C -0.20 -1.43 2.65
C -2.34 -0.67 2.57
C 0.15 -0.71 1.51
C 0.15 -1.16 -1.67
C -0.64 2.34 -0.17
C -2.09 0.09 1.44
H -3.33 -0.67 3.02
H 1.43 -3.58 -0.78
C 0.46 3.12 0.51
H 0.91 2.92 -1.65
H 1.29 -3.51 -2.53
H -2.88 0.68 0.99
C 1.60 -1.62 -1.57
C 1.82 -3.10 -1.68
H 2.89 -3.31 -1.76
C 0.18 3.31 -0.95
O 2.50 -0.84 -1.38
C -0.04 0.31 -1.46

F/C=C/OCCl, C3H4ClFO

Rotational constants (GHz): 5.435, 1.553, 1.277

10
F/C=C/OCCl C3H4ClFO
Cl -0.91 1.96 0.79
F 2.11 -1.38 1.05
C -0.89 0.91 -0.66
H 0.06 1.08 -1.16
H 1.42 0.48 0.63
C 0.01 -1.10 0.17
O -1.06 -0.43 -0.36
H -0.16 -2.16 0.23
C 1.15 -0.56 0.59
H -1.73 1.21 -1.27

NN[C@]1(NC(=O)Nc2ncncc2O)CSC[C@H]2CCCCC[C@H]21, C15H24N6O2S

Rotational constants (GHz): 0.325, 0.162, 0.142

48
NN[C@]1(NC(=O)Nc2ncncc2O)CSC[C@H]2CCCCC[C@H]21 C15H24N6O2S
H -0.80 -0.21 -0.63
C -0.83 -0.04 -2.62
H 2.44 1.89 0.64
S 0.39 2.76 -1.09
H 0.97 -2.39 -1.75
C 1.23 0.11 -1.28
H 2.55 1.77 -1.55
H 3.57 0.17 2.37
H -6.40 0.28 -0.88
H 1.89 2.20 2.87
N -2.67 -0.09 -0.26
C 0.85 -1.15 0.97
C 1.73 -1.93 1.94
H 1.39 1.58 -2.86
H 2.83 -1.82 3.77
H -5.78 0.32 -3.17
C -3.10 -0.01 -1.52
C 1.52 1.53 -1.78
N -4.90 0.10 0.55
C 1.66 1.20 2.49
O -4.83 0.20 -3.10
H 1.23 -2.86 2.21
H -0.57 1.54 0.76
H 2.66 -0.34 0.18
N 2.09 -0.74 -2.10
C 2.12 -1.20 3.22
H 3.05 0.55 4.00
H 0.44 -1.85 0.25
N -0.20 -0.22 -1.44
C 1.57 1.32 0.97
H 0.68 0.94 2.90
N -2.23 -0.06 -2.58
C -5.33 0.18 -0.72
H 1.85 -0.57 -3.07
C 2.69 0.20 3.03
C 0.33 2.13 0.62
H -3.23 -0.10 1.72
N 1.94 -2.15 -1.91
H 1.23 -1.11 3.85
O -0.29 0.09 -3.70
H -2.64 0.05 -3.49
C 1.61 -0.04 0.22
C -4.47 0.13 -1.79
H 2.47 -2.41 -1.09
H 2.64 -2.22 1.40
H -0.02 -0.73 1.50
C -3.60 -0.03 0.70
H 0.26 3.01 1.26

NN[C@]1(NC(=O)Nc2ncncc2O)CSC[C@@H]2CCCCC[C@H]21, C15H24N6O2S

Rotational constants (GHz): 0.365, 0.133, 0.120

48
NN[C@]1(NC(=O)Nc2ncncc2O)CSC[C@@H]2CCCCC[C@H]21 C15H24N6O2S
H 1.18 -1.21 3.24
C 0.02 0.53 -1.56
N 0.22 1.72 -2.29
C 0.21 -2.57 0.50
H 1.47 -0.06 0.46
C 1.76 -0.62 2.53
C -0.57 5.17 -3.02
H 0.47 -2.44 -0.55
H 1.29 4.40 -4.49
N -2.21 0.73 2.11
C 0.05 3.96 -3.10
H -2.73 4.57 -0.69
H 1.23 -3.33 2.26
H -1.50 1.42 -0.58
C -2.01 -1.57 -0.81
H 3.43 -1.90 2.98
C 1.44 -3.19 1.19
H 0.41 0.75 1.57
H 3.77 -0.69 1.76
H -3.08 -0.82 1.24
N -1.58 5.42 -2.16
C -1.93 4.41 -1.39
N -1.38 3.18 -1.38
H 3.58 -3.11 0.96
H 0.96 1.63 -2.97
H -1.43 0.35 2.62
C -1.39 -0.57 0.16
H -1.32 -1.80 -1.61
H 1.55 -4.19 0.78
O 0.71 -0.43 -1.84
H 2.07 0.28 3.08
C -0.39 2.94 -2.22
O 1.07 3.64 -3.94
C -0.90 -3.63 0.61
H -1.97 1.67 1.82
N -0.93 0.58 -0.61
H -0.27 5.99 -3.67
H -0.75 -1.44 2.01
C 3.01 -1.39 2.10
H -2.91 -1.12 -1.23
H -0.61 -4.51 0.05
N -2.51 -0.03 0.94
H 2.71 -1.92 0.03
C -0.26 -1.21 1.05
H -1.02 -3.91 1.66
C 0.86 -0.21 1.36
S -2.53 -3.08 0.03
C 2.74 -2.41 1.00